Dissociation curves (calculated, isolated molecules, molecules kept rigid in the shapes that they have in contact, zero with the same shapes far apart, machine-learned potential, ±0.004 eV)

**C=C(O)[C@@H]1CO1 and uracil (O=c1cc[nH]c(=O)[nH]1), O···H**

distance (Å)  energy (eV)
1.53          -0.217
1.73          -0.430
1.93          -0.477
2.13          -0.451
2.33          -0.397
2.63          -0.309
2.93          -0.233
3.43          -0.143
3.93          -0.089
4.93          -0.038
5.93          -0.019
7.93          -0.007

**C[C@@H]1O[C@@H]1N and chloromethane (CCl), H···Cl**

distance (Å)  energy (eV)
2.25          -0.102
2.45          -0.205
2.65          -0.228
2.85          -0.216
3.05          -0.189
3.35          -0.146
3.65          -0.110
4.15          -0.068
4.65          -0.043
5.65          -0.019
6.65          -0.010
8.65          -0.004